Deprotonation enthalpies, computed (gas phase, 298.15 K, ±0.5 kcal/mol)

**CC(=O)NCC#CCOC(C)=O**

ion formed: atom, deprotonation enthalpy (kcal/mol)
CC(=O)[N-]CC#CCOC(C)=O: N, 353.3
[CH2-]C(=O)OCC#CCNC(C)=O: C, 357.0
[CH2-]C(=O)NCC#CCOC(C)=O: C, 373.0

**NCC(=O)OCCC(=O)O**

NCC(=O)OCCC(=O)[O-]: O, 339.2
NCC(=O)OC[CH-]C(=O)O: C, 355.0
N[CH-]C(=O)OCCC(=O)O: C, 366.8

**C#CCCC[N+](=O)[O-]**

C#CCC[CH-][N+](=O)[O-]: C, 351.4
[C-]#CCCC[N+](=O)[O-]: C, 370.6

**CS(=O)(=O)c1cc(C#N)ccn1**

[CH2-]S(=O)(=O)c1cc(C#N)ccn1: C, 354.1

**CC(=O)NCCCCON=O**

CC(=O)[N-]CCCCON=O: N, 353.1
[CH2-]C(=O)NCCCCON=O: C, 370.4

**CC(=O)Nc1cc(CN)on1**

CC(=O)[N-]c1cc(CN)on1: N, 343.7
[CH2-]C(=O)Nc1cc(CN)on1: C, 362.1
CC(=O)Nc1cc(C[NH-])on1: N, 381.7

**COC(=O)c1cccnc1S(C)(=O)=O**

[CH2-]S(=O)(=O)c1ncccc1C(=O)OC: C, 360.1

**C=C(O)CP(C)C**

C=C([O-])CP(C)C: O, 350.5